# Acidities, computed (isolated molecules, 298.15 K, machine-learned potential, ±2 kJ/mol)

## C#Cc1cscc1N(C)C

| ion formed | atom | deprotonation enthalpy (kJ/mol) |
| --- | --- | --- |
| [C-]#Cc1cscc1N(C)C | C | 1546.2 |

## ON=Cc1cncnc1

| ion formed | atom | deprotonation enthalpy (kJ/mol) |
| --- | --- | --- |
| [O-]N=Cc1cncnc1 | O | 1442.4 |

## Cc1cc(N)nc(C(=O)O)n1

| ion formed | atom | deprotonation enthalpy (kJ/mol) |
| --- | --- | --- |
| Cc1cc([NH-])nc(C(=O)O)n1 | N | 1425.9 |
| Cc1cc(N)nc(C(=O)[O-])n1 | O | 1443.8 |

## C#CC1CC(C2CC2)CO1

| ion formed | atom | deprotonation enthalpy (kJ/mol) |
| --- | --- | --- |
| [C-]#CC1CC(C2CC2)CO1 | C | 1565.2 |